Calculated isomers (isolated molecules, 298.15 K, ±1 kJ/mol)

**C4H7NOS**

isomer: enthalpy above the lowest of these (kJ/mol)
- CO/N=C/C=C\S: 0
- CO/N=C/C=C/S: 0
- CO/N=C\C=C\S: 2
- CO/N=C\C=C/S: 6

**C10H10F3NOS**

- C=C[C@@H](N/C=C\c1cccs1)OC(F)(F)F: 0
- C=C[C@@H](N/C=C/c1cccs1)OC(F)(F)F: 5

**C20H37NOSi**

- C[C@@H]1[C@H]2CCCC[C@@H]2CN[C@H]1[Si](C)(C)CC(=O)C1CCCCC1: 0
- C[C@@H]1[C@@H]2CCCC[C@H]2CN[C@@H]1[Si](C)(C)CC(=O)C1CCCCC1: 25
- C[C@@H]1[C@@H]2CCCC[C@@H]2CN[C@@H]1[Si](C)(C)CC(=O)C1CCCCC1: 27
- C[C@@H]1[C@@H]2CCCC[C@H]2CN[C@H]1[Si](C)(C)CC(=O)C1CCCCC1: 33

**C6H10F3NO2**

- ON[C@@H]1C[C@H](C(F)(F)F)CCO1: 0
- ON[C@@H]1C[C@@H](C(F)(F)F)CCO1: 3